# Calculated isomers (gas phase, 298.15 K, from a machine-learned potential, ±1.4 kJ/mol)

## C5H4BrNOS

{"isomer": "CC(=O)c1nc(Br)cs1", "enthalpy_above_the_lowest_of_these_kj_per_mol": 45.1}
{"isomer": "CC(=O)c1csc(Br)n1", "enthalpy_above_the_lowest_of_these_kj_per_mol": 49.3}
{"isomer": "NC(=O)c1cscc1Br", "enthalpy_above_the_lowest_of_these_kj_per_mol": 0.0}
{"isomer": "NC(=O)c1ccc(Br)s1", "enthalpy_above_the_lowest_of_these_kj_per_mol": 6.2}

## C15H21N3O4S

{"isomer": "C=C[C@H](C)O[C@H](OC(=O)c1cc(SC)nc(C(C)C)n1)C(N)=O", "enthalpy_above_the_lowest_of_these_kj_per_mol": 0.0}
{"isomer": "C=C[C@H](C)O[C@@H](OC(=O)c1cc(SC)nc(C(C)C)n1)C(N)=O", "enthalpy_above_the_lowest_of_these_kj_per_mol": 0.6}

## C18H26N2O3

{"isomer": "CC(=O)Cc1cccc(CN[C@H]2CCOC[C@@H]3NCOC[C@H]23)c1", "enthalpy_above_the_lowest_of_these_kj_per_mol": 3.8}
{"isomer": "CC(=O)Cc1cccc(CN[C@H]2CCOC[C@@H]3NCOC[C@@H]23)c1", "enthalpy_above_the_lowest_of_these_kj_per_mol": 14.1}
{"isomer": "CC(=O)Cc1cccc(CN[C@H]2CCOC[C@H]3NCOC[C@H]32)c1", "enthalpy_above_the_lowest_of_these_kj_per_mol": 0.0}
{"isomer": "CC(=O)Cc1cccc(CN[C@H]2CCOC[C@H]3NCOC[C@@H]32)c1", "enthalpy_above_the_lowest_of_these_kj_per_mol": 6.8}

## C11H17FN2O4S2

{"isomer": "CC(C)(CF)O[C@H](/C=N\\O)Cc1sncc1S(C)(=O)=O", "enthalpy_above_the_lowest_of_these_kj_per_mol": 0.0}
{"isomer": "CC(C)(CF)O[C@H](/C=N/O)Cc1sncc1S(C)(=O)=O", "enthalpy_above_the_lowest_of_these_kj_per_mol": 0.2}